Conformers, computed (isolated molecules, atoms numbered as in the SMILES, hydrogens last, machine-learned potential, ±0.1 kcal/mol)

**CN1C[C@@H]2C[C@@](O)(S(C)(=O)=O)CN[C@@H]2C[C@H]1O**

| conformer | shape | ΔE (kcal/mol) |
| --- | --- | --- |
| 1 | C5-C6-O7-H26 -89°; C5-C6-S8-C9 -166°; C15-C16-O17-H37 64°; C1 on N2 equatorial; C5 on C4 equatorial; N13 on C14 axial; O17 on C16 equatorial; C3 on C4 axial; O7 on C6 axial; S8 on C6 equatorial; C15 on C14 equatorial; hydrogen bond O7-H···N13 2.23 Å | 0.00 |
| 2 | C5-C6-O7-H26 -178°; C5-C6-S8-C9 -58°; C15-C16-O17-H37 -158°; C1 on N2 equatorial; C5 on C4 equatorial; N13 on C14 axial; O17 on C16 equatorial; C3 on C4 axial; O7 on C6 axial; S8 on C6 equatorial; C15 on C14 equatorial | 0.67 |
| 3 | C5-C6-O7-H26 58°; C5-C6-S8-C9 177°; C15-C16-O17-H37 180°; C1 on N2 axial; C5 on C4 equatorial; N13 on C14 axial; O17 on C16 equatorial; C3 on C4 axial; O7 on C6 axial; S8 on C6 equatorial; C15 on C14 equatorial | 1.34 |
| 4 | C5-C6-O7-H26 57°; C5-C6-S8-C9 175°; C15-C16-O17-H37 -169° | 1.54 |
| 5 | C5-C6-O7-H26 -94°; C5-C6-S8-C9 -76°; C15-C16-O17-H37 160°; hydrogen bond O7-H···N13 2.14 Å | 3.49 |

**CN1C[C@@H]2C[C@@](O)(S(C)(=O)=O)CN[C@H]2C[C@H]1O**

| conformer | shape | ΔE (kcal/mol) |
| --- | --- | --- |
| 1 | C5-C6-O7-H26 172°; C5-C6-S8-C9 -49°; C15-C16-O17-H37 64°; C1 on N2 equatorial; C5 on C4 equatorial; N13 on C14 equatorial; O17 on C16 equatorial; C3 on C4 equatorial; O7 on C6 equatorial; S8 on C6 axial; C15 on C14 equatorial; hydrogen bond O7-H···O10 2.24 Å | 0.00 |
| 2 | C5-C6-O7-H26 56°; C5-C6-S8-C9 -176°; C15-C16-O17-H37 65°; C1 on N2 equatorial; C5 on C4 equatorial; N13 on C14 equatorial; O17 on C16 equatorial; C3 on C4 equatorial; O7 on C6 equatorial; S8 on C6 axial; C15 on C14 equatorial | 0.40 |
| 3 | C5-C6-O7-H26 159°; C5-C6-S8-C9 92°; C15-C16-O17-H37 66°; C1 on N2 equatorial; C5 on C4 equatorial; N13 on C14 equatorial; O17 on C16 equatorial; C3 on C4 equatorial; O7 on C6 equatorial; S8 on C6 axial; C15 on C14 equatorial; hydrogen bond O7-H···O11 2.05 Å | 5.22 |
| 4 | C5-C6-O7-H26 174°; C5-C6-S8-C9 -54°; C15-C16-O17-H37 60° | 5.52 |
| 5 | C5-C6-O7-H26 59°; C5-C6-S8-C9 178°; C15-C16-O17-H37 62° | 5.74 |

**CN1C[C@@H]2C[C@](O)(S(C)(=O)=O)CN[C@@H]2C[C@@H]1O**

| conformer | shape | ΔE (kcal/mol) |
| --- | --- | --- |
| 1 | C5-C6-O7-H26 93°; C5-C6-S8-C9 74°; C15-C16-O17-H37 165°; hydrogen bond O7-H···N13 2.15 Å | 0.00 |
| 2 | C5-C6-O7-H26 -175°; C5-C6-S8-C9 52°; C15-C16-O17-H37 -166° | 0.47 |
| 3 | C5-C6-O7-H26 -61°; C5-C6-S8-C9 -176°; C15-C16-O17-H37 -166° | 0.92 |
| 4 | C5-C6-O7-H26 -62°; C5-C6-S8-C9 -176°; C15-C16-O17-H37 -82° | 1.21 |
| 5 | C5-C6-O7-H26 -178°; C5-C6-S8-C9 58°; C15-C16-O17-H37 -81° | 1.35 |

**CN1C[C@@H]2C[C@](O)(S(C)(=O)=O)CN[C@@H]2C[C@H]1O**

| conformer | shape | ΔE (kcal/mol) |
| --- | --- | --- |
| 1 | C5-C6-O7-H26 -58°; C5-C6-S8-C9 -177°; C15-C16-O17-H37 -63°; C1 on N2 equatorial; C5 on C4 axial; N13 on C14 equatorial; O17 on C16 axial; C3 on C4 equatorial; O7 on C6 axial; S8 on C6 equatorial; C15 on C14 axial | 0.00 |
| 2 | C5-C6-O7-H26 -70°; C5-C6-S8-C9 -45°; C15-C16-O17-H37 -168°; C1 on N2 equatorial; C5 on C4 axial; N13 on C14 equatorial; O17 on C16 axial; C3 on C4 equatorial; O7 on C6 axial; S8 on C6 equatorial; C15 on C14 axial; hydrogen bond O7-H···O11 2.26 Å | 2.08 |
| 3 | C5-C6-O7-H26 -177°; C5-C6-S8-C9 53°; C15-C16-O17-H37 -167° | 2.76 |
| 4 | C5-C6-O7-H26 160°; C5-C6-S8-C9 165°; C15-C16-O17-H37 -64°; C1 on N2 equatorial; C5 on C4 axial; N13 on C14 equatorial; O17 on C16 axial; C3 on C4 equatorial; O7 on C6 axial; S8 on C6 equatorial; C15 on C14 axial | 4.84 |
| 5 | C5-C6-O7-H26 -174°; C5-C6-S8-C9 56°; C15-C16-O17-H37 76° | 5.01 |